Computed geometry (isolated molecules, Å, at the energy minimum)

**C=C(/C(F)=C\c1cnncc1/C=N\c1nnc[nH]1)[N+](=O)[O-], C11H8FN7O2**

29
C=C(/C(F)=C\c1cnncc1/C=N\c1nnc[nH]1)[N+](=O)[O-] C11H8FN7O2
C 1.23 0.31 -1.65
C 0.26 1.21 -1.57
C -1.10 1.03 -2.10
F -1.42 1.93 -3.04
C -1.96 0.04 -1.83
C -1.77 -1.02 -0.85
C -2.07 -2.35 -1.20
N -1.95 -3.39 -0.40
N -1.50 -3.20 0.85
C -1.19 -1.98 1.25
C -1.31 -0.83 0.45
C -1.11 0.51 1.02
N -0.10 1.00 1.64
C 1.11 0.33 1.70
N 1.54 -0.76 1.10
N 2.87 -0.91 1.42
C 3.19 0.09 2.21
N 2.13 0.90 2.42
N 0.52 2.50 -0.91
O -0.43 3.25 -0.78
O 1.65 2.72 -0.50
H 1.05 -0.65 -2.11
H 2.21 0.52 -1.24
H -2.85 0.00 -2.45
H -2.44 -2.57 -2.19
H -0.84 -1.90 2.27
H -1.96 1.18 0.94
H 4.17 0.26 2.64
H 2.07 1.77 2.91

Rotational constants (GHz): 0.390, 0.362, 0.222

**OB(O)NC(=S)NC(F)(F)F, C2H4BF3N2O2S**

15
OB(O)NC(=S)NC(F)(F)F C2H4BF3N2O2S
O -2.45 -1.44 0.62
B -1.88 -0.20 0.69
O -2.48 0.84 1.27
N -0.56 -0.15 0.06
C 0.28 0.90 -0.05
S -0.02 2.44 0.48
N 1.48 0.66 -0.68
C 2.10 -0.59 -0.84
F 2.25 -1.26 0.31
F 3.30 -0.41 -1.37
F 1.40 -1.40 -1.65
H -3.32 -1.45 1.03
H -1.94 1.64 1.21
H -0.27 -1.02 -0.37
H 2.11 1.45 -0.69

Rotational constants (GHz): 1.424, 0.610, 0.462